Relaxed molecules, computed positions (Å). Atoms in no particular order

28
C11H15NS
H -0.468 4.923 0.077
H -0.100 -1.478 -2.861
C 2.394 -1.248 -1.899
C -0.596 3.937 0.498
H 3.171 -0.794 -1.289
H -1.523 4.430 2.431
C -0.644 -2.161 1.229
H -0.811 -2.016 -1.328
H -0.124 -0.676 2.785
C -0.253 0.204 0.218
C -0.958 -1.147 2.287
H 0.157 2.696 -1.172
H 0.396 -2.369 1.025
H 0.429 -2.997 -2.111
H 2.306 -0.683 -2.839
H -2.193 -0.761 0.509
H -1.839 -1.286 2.894
S -1.225 2.036 2.080
C 0.801 -0.065 -0.587
H 2.702 -2.264 -2.141
N 1.147 -1.287 -1.161
C -0.242 2.735 -0.170
C -1.146 3.709 1.726
C -0.506 1.605 0.567
H -1.313 -3.002 1.122
H 1.488 0.750 -0.799
C 0.105 -1.978 -1.906
C -1.156 -0.811 0.821

Bonds of each atom but hydrogen, with their lengths:
C3: H5 1.087, H15 1.100, H20 1.089, N21 1.450
C4: H1 1.080, C22 1.420, C23 1.365
C7: C11 1.499, H13 1.080, H25 1.080, C28 1.500
C10: C19 1.353, C24 1.466, C28 1.486
C11: C7 1.499, H9 1.080, H17 1.079, C28 1.517
S18: C23 1.712, C24 1.730
C19: C10 1.353, N21 1.394, H26 1.087
N21: C3 1.450, C19 1.394, C27 1.455
C22: C4 1.420, H12 1.079, C24 1.375
C23: C4 1.365, H6 1.077, S18 1.712
C24: C10 1.466, S18 1.730, C22 1.375
C27: H2 1.097, H8 1.084, H14 1.089, N21 1.455
C28: C7 1.500, C10 1.486, C11 1.517, H16 1.084

Double bond: C10=C19
Aromatic bonds: C4:C22, C4:C23, S18:C23, S18:C24, C22:C24

SMILES: CN(C)/C=C(/c1cccs1)C1CC1

Atoms in the order of the SMILES: C3, N21, C27, C19, C10, C24, C22, C4, C23, S18, C28, C7, C11

---

25
C6H10F3N3O3
N 1.344 -2.087 -0.119
C -0.647 0.047 -0.913
F -2.351 3.860 -0.398
H -2.410 1.244 -1.020
O -0.714 2.416 -0.857
N -0.837 -1.061 -0.167
O 0.892 -2.161 2.087
C 1.704 -1.995 1.192
C -1.436 3.449 -1.298
C -0.051 -2.239 -0.450
F -0.624 4.457 -1.546
H -0.460 -3.058 0.132
F -2.116 3.167 -2.413
H -0.929 1.328 1.488
N -1.767 1.209 0.934
H 1.947 -1.695 -0.821
H -0.121 -2.460 -1.511
C 3.160 -1.720 1.461
H -2.431 1.921 1.197
H 3.621 -2.638 1.824
H -1.295 -0.967 0.724
H 3.235 -0.975 2.248
O 0.069 0.086 -1.894
C -1.476 1.258 -0.458
H 3.697 -1.382 0.578

Bonds of each atom but hydrogen, with their lengths:
N1: C8 1.363, C10 1.442, H16 1.005
C2: N6 1.349, O23 1.215, C24 1.536
F3: C9 1.348
O5: C9 1.335, C24 1.443
N6: C2 1.349, C10 1.444, H21 1.006
O7: C8 1.220
C8: N1 1.363, O7 1.220, C18 1.506
C9: F3 1.348, O5 1.335, F11 1.318, F13 1.336
C10: N1 1.442, N6 1.444, H12 1.085, H17 1.086
F11: C9 1.318
F13: C9 1.336
N15: H14 1.012, H19 1.008, C24 1.423
C18: C8 1.506, H20 1.090, H22 1.086, H25 1.087
O23: C2 1.215
C24: C2 1.536, H4 1.090, O5 1.443, N15 1.423

Double bonds: C2=O23, O7=C8

SMILES: CC(=O)NCNC(=O)[C@@H](N)OC(F)(F)F

Atoms in the order of the SMILES: C18, C8, O7, N1, C10, N6, C2, O23, C24, N15, O5, C9, F13, F11, F3

---

20
C6H9NO4
O -0.865 -0.855 2.592
H -0.040 -0.838 4.496
N -0.016 0.800 -3.765
C 0.847 0.925 -1.540
C 0.014 0.119 -2.506
H -1.706 -1.461 4.319
C 0.079 -0.219 0.511
O 0.550 -1.191 -2.656
O -0.448 -1.189 0.002
C -1.003 -0.697 4.011
H 1.470 1.448 0.403
O 0.571 0.876 2.602
H 1.464 1.698 -1.984
H -0.613 0.296 -4.407
H -1.010 0.047 -2.132
H 0.913 0.805 -4.168
H 0.342 -1.656 -1.837
H -1.381 0.295 4.242
C 0.870 0.788 -0.206
C -0.037 0.010 2.026

Bonds of each atom but hydrogen, with their lengths:
O1: C10 1.434, C20 1.324
N3: C5 1.432, H14 1.011, H16 1.013
C4: C5 1.509, H13 1.084, C19 1.341
C5: N3 1.432, C4 1.509, O8 1.423, H15 1.093
C7: O9 1.216, C19 1.468, C20 1.537
O8: C5 1.423, H17 0.964
O9: C7 1.216
C10: O1 1.434, H2 1.087, H6 1.083, H18 1.086
O12: C20 1.205
C19: C4 1.341, C7 1.468, H11 1.080
C20: O1 1.324, C7 1.537, O12 1.205

Double bonds: C4=C19, C7=O9, O12=C20

SMILES: COC(=O)C(=O)/C=C\[C@@H](N)O

Atoms in the order of the SMILES: C10, O1, C20, O12, C7, O9, C19, C4, C5, N3, O8

---

27
C11H11NO4
H -4.366 2.975 -1.231
H 1.012 -1.628 0.030
C -2.088 0.434 -1.451
H 4.389 -2.436 0.720
C -0.899 0.021 -0.876
O 1.534 1.291 1.511
H -2.539 -0.165 -2.231
H -0.448 2.568 1.305
O 1.742 -4.121 0.658
N 2.640 -3.438 0.187
H -0.434 -0.889 -1.227
C 1.516 -0.882 0.619
C 0.961 0.366 0.764
H -4.769 1.290 -1.563
C -0.296 0.784 0.129
O 3.367 -0.397 1.993
H 3.406 -3.052 2.087
C 3.389 -2.561 1.119
C -4.000 2.053 -1.679
C -0.909 1.970 0.534
O 2.940 -3.384 -0.997
H -3.867 2.224 -2.747
H -2.570 3.294 0.282
H 2.360 0.881 1.884
C -2.713 1.617 -1.044
C 2.744 -1.190 1.271
C -2.104 2.375 -0.047

Bonds of each atom but hydrogen, with their lengths:
C3: C5 1.384, H7 1.082, C25 1.398
C5: C3 1.384, H11 1.081, C15 1.399
O6: C13 1.320, H24 0.995
O9: N10 1.223
N10: O9 1.223, C18 1.483, O21 1.223
C12: H2 1.076, C13 1.374, C26 1.424
C13: O6 1.320, C12 1.374, C15 1.469
C15: C5 1.399, C13 1.469, C20 1.395
O16: C26 1.240
C18: H4 1.084, N10 1.483, H17 1.086, C26 1.523
C19: H1 1.088, H14 1.089, H22 1.090, C25 1.500
C20: H8 1.079, C15 1.395, C27 1.389
O21: N10 1.223
C25: C3 1.398, C19 1.500, C27 1.393
C26: C12 1.424, O16 1.240, C18 1.523
C27: C20 1.389, H23 1.082, C25 1.393

Double bonds: O9=N10, C12=C13, O16=C26
Aromatic bonds: C3:C5, C3:C25, C5:C15, C15:C20, C20:C27, C25:C27

SMILES: Cc1ccc(/C(O)=C/C(=O)C[N+](=O)[O-])cc1

Atoms in the order of the SMILES: C19, C25, C3, C5, C15, C13, O6, C12, C26, O16, C18, N10, O9, O21, C20, C27

---

17
C5H9ClO2
H -0.661 -1.748 -0.809
C 0.920 -0.570 0.136
O 1.064 -1.451 1.228
H 2.447 2.102 1.166
H 3.130 0.818 0.142
H -2.783 -1.011 -1.584
H 2.667 0.462 1.821
H -2.862 0.697 -2.063
C -1.321 0.241 -0.643
C -2.661 0.013 -1.245
Cl -3.950 0.315 -0.029
H 1.714 -0.871 -0.556
H 0.310 -1.307 1.808
C 2.412 1.042 0.935
O 1.090 0.762 0.504
C -0.429 -0.736 -0.497
H -1.084 1.244 -0.316

Bonds of each atom but hydrogen, with their lengths:
C2: O3 1.410, H12 1.095, O15 1.392, C16 1.499
O3: C2 1.410, H13 0.962
C9: C10 1.487, C16 1.331, H17 1.081
C10: H6 1.086, H8 1.085, C9 1.487, Cl11 1.798
Cl11: C10 1.798
C14: H4 1.085, H5 1.093, H7 1.089, O15 1.418
O15: C2 1.392, C14 1.418
C16: H1 1.084, C2 1.499, C9 1.331

Double bond: C9=C16

SMILES: CO[C@@H](O)/C=C/CCl

Atoms in the order of the SMILES: C14, O15, C2, O3, C16, C9, C10, Cl11

---

32
C14H15NO2
O -5.390 0.149 0.781
C 0.950 1.055 0.702
H 3.844 -0.594 -0.905
H 2.891 -1.759 -2.791
C 1.551 -0.217 1.233
C 2.501 -1.977 -1.794
N -4.764 1.051 1.318
H -3.081 2.825 2.334
C -2.707 0.045 0.422
C -1.192 2.054 1.616
C -3.305 1.053 1.165
C -1.328 0.057 0.284
H 0.436 -1.547 -2.291
O -5.267 1.952 1.974
H 3.081 -2.817 -1.407
H -0.600 2.834 2.078
H 1.302 -0.476 2.256
H -3.319 -0.720 -0.029
C 1.312 1.285 -0.740
C -0.557 1.059 0.878
H 0.633 -2.623 -0.907
H 2.738 -1.916 0.983
H 2.315 0.716 -2.480
H 0.881 2.161 -1.210
C -2.573 2.062 1.766
H -0.838 -0.718 -0.292
C 2.759 -0.755 -0.895
C 2.348 -1.014 0.523
C 1.032 -2.367 -1.888
H 1.336 1.893 1.294
H 0.901 -3.229 -2.540
C 2.108 0.479 -1.442

Bonds of each atom but hydrogen, with their lengths:
O1: N7 1.222
C2: C5 1.504, C19 1.504, C20 1.517, H30 1.096
C5: C2 1.504, H17 1.084, C28 1.332
C6: H4 1.093, H15 1.092, C27 1.539, C29 1.523
N7: O1 1.222, C11 1.467, O14 1.223
C9: C11 1.388, C12 1.386, H18 1.079
C10: H16 1.083, C20 1.392, C25 1.389
C11: N7 1.467, C9 1.388, C25 1.384
C12: C9 1.386, C20 1.397, H26 1.083
O14: N7 1.223
C19: C2 1.504, H24 1.084, C32 1.333
C20: C2 1.517, C10 1.392, C12 1.397
C25: H8 1.078, C10 1.389, C11 1.384
C27: H3 1.097, C6 1.539, C28 1.499, C32 1.499
C28: C5 1.332, H22 1.085, C27 1.499
C29: C6 1.523, H13 1.091, H21 1.090, H31 1.089
C32: C19 1.333, H23 1.085, C27 1.499

Double bonds: O1=N7, C5=C28, C19=C32
Aromatic bonds: C9:C11, C9:C12, C10:C20, C10:C25, C11:C25, C12:C20

SMILES: CC[C@H]1C=C[C@@H](c2ccc([N+](=O)[O-])cc2)C=C1

Atoms in the order of the SMILES: C29, C6, C27, C32, C19, C2, C20, C12, C9, C11, N7, O1, O14, C25, C10, C5, C28

---

25
C9H12N2O2
O -1.064 -0.113 -1.668
H -2.177 -2.873 1.068
C -2.600 1.358 -0.991
H 3.412 -0.329 -0.623
H 3.009 -0.592 1.067
H -2.881 0.331 1.009
C 2.684 -0.091 0.155
C 0.634 -1.304 0.698
N -1.557 -2.125 1.338
H -0.912 -2.461 2.043
C -1.770 1.009 -2.000
O 1.017 -1.641 1.803
H -1.575 1.413 -2.975
H 0.957 -0.321 -1.042
C -1.462 -0.470 -0.408
H 1.610 3.212 0.540
H -3.277 2.194 -0.987
N 1.402 -0.649 -0.201
C -0.785 -1.655 0.206
H 0.567 1.724 0.214
H -0.649 -2.409 -0.580
C 2.649 1.396 0.372
H 3.615 1.858 0.542
C -2.400 0.392 0.051
C 1.550 2.147 0.370

Bonds of each atom but hydrogen, with their lengths:
O1: C11 1.367, C15 1.369
C3: C11 1.352, H17 1.076, C24 1.435
C7: H4 1.092, H5 1.090, N18 1.443, C22 1.503
C8: O12 1.217, N18 1.352, C19 1.542
N9: H2 1.008, H10 1.013, C19 1.449
C11: O1 1.367, C3 1.352, H13 1.073
O12: C8 1.217
C15: O1 1.369, C19 1.497, C24 1.354
N18: C7 1.443, C8 1.352, H14 1.006
C19: C8 1.542, N9 1.449, C15 1.497, H21 1.098
C22: C7 1.503, H23 1.084, C25 1.331
C24: C3 1.435, H6 1.074, C15 1.354
C25: H16 1.080, H20 1.081, C22 1.331

Double bonds: C8=O12, C22=C25
Aromatic bonds: O1:C11, O1:C15, C3:C11, C3:C24, C15:C24

SMILES: C=CCNC(=O)[C@@H](N)c1ccco1

Atoms in the order of the SMILES: C25, C22, C7, N18, C8, O12, C19, N9, C15, C24, C3, C11, O1

---

25
C11H12O2
C -0.782 1.112 0.812
C -1.886 1.108 1.664
H -2.070 0.245 2.291
H 0.300 2.246 -0.651
C 1.644 -2.046 -1.126
C -2.506 3.316 0.925
H 1.144 0.222 0.522
C -0.337 -0.996 -0.416
O 0.471 -2.182 -0.485
C -0.555 2.233 0.012
C -1.410 3.328 0.069
C 3.594 -3.403 -1.687
H 4.158 -4.324 -1.682
H -3.167 4.169 0.973
H 1.934 -4.160 -0.609
O 2.019 -1.021 -1.641
H -3.590 2.186 2.394
C 2.397 -3.322 -1.108
C -2.743 2.202 1.722
H 0.102 -0.651 1.649
C 0.118 -0.088 0.715
H -0.291 -0.474 -1.370
H -1.217 4.192 -0.552
H 4.019 -2.539 -2.175
H -1.349 -1.355 -0.244

Bonds of each atom but hydrogen, with their lengths:
C1: C2 1.395, C10 1.396, C21 1.503
C2: C1 1.395, H3 1.082, C19 1.391
C5: O9 1.344, O16 1.207, C18 1.482
C6: C11 1.391, H14 1.080, C19 1.390
C8: O9 1.437, C21 1.520, H22 1.088, H25 1.087
O9: C5 1.344, C8 1.437
C10: C1 1.396, H4 1.082, C11 1.390
C11: C6 1.391, C10 1.390, H23 1.081
C12: H13 1.080, C18 1.332, H24 1.079
O16: C5 1.207
C18: C5 1.482, C12 1.332, H15 1.080
C19: C2 1.391, C6 1.390, H17 1.081
C21: C1 1.503, H7 1.089, C8 1.520, H20 1.091

Double bonds: C5=O16, C12=C18
Aromatic bonds: C1:C2, C1:C10, C2:C19, C6:C11, C6:C19, C10:C11

SMILES: C=CC(=O)OCCc1ccccc1

Atoms in the order of the SMILES: C12, C18, C5, O16, O9, C8, C21, C1, C10, C11, C6, C19, C2